# Enthalpies of isomers (calculated, isolated molecules, 298.15 K)

## C11H11NO4 (±1.1 kJ/mol)

isomer: ΔH relative to the lowest isomer listed (kJ/mol)
NC(=O)COC(=O)/C=C/Oc1ccccc1: 0.0
NC(=O)COC(=O)/C=C\Oc1ccccc1: 7.0

## C7H12O2Si (±0.8 kJ/mol)

C=C/C=C(/[SiH3])C(=O)CCO: 12.1
C=C/C=C(\[SiH3])C(=O)CCO: 0.0

## C3H2N2O2S (±1.5 kJ/mol)

O=C(O)c1nncs1: 63.7
O=C(O)c1cnsn1: 8.7
O=C(O)c1ncsn1: 9.4
O=[N+]([O-])c1nccs1: 335.7
O=[N+]([O-])c1ccns1: 344.1
O=[N+]([O-])c1cncs1: 335.7
O=C(O)c1ncns1: 0.0
O=Cc1nnc(O)s1: 129.9

## C10H16O2 (±0.9 kJ/mol)

O=C[C@@H]1OCC[C@H]2CCCC[C@H]21: 10.0
O=C[C@@H]1OCC[C@H]2CCCC[C@@H]21: 10.4
O=C[C@@H]1OCC[C@@H]2CCCC[C@H]21: 0.0
O=C[C@@H]1OCC[C@@H]2CCCC[C@@H]21: 6.6

## C8H12O3 (±0.9 kJ/mol)

O=C(O)C[C@@H]1CCC=C[C@H]1O: 0.1
O=C(O)C[C@@H]1CCC=C[C@@H]1O: 0.0

## C12H13N (±2 kJ/mol)

C=CCCCc1ccc(C#N)cc1: 21.1
N#CCC/C=C/Cc1ccccc1: 21.9
Cc1ccc(/C=C/CCC#N)cc1: 4.3
N#CC/C=C/CCc1ccccc1: 22.7
CC(C)/C=C/c1ccc(C#N)cc1: 0.0
C=C(C)CCc1ccc(C#N)cc1: 9.4
C#CC/C=C/Cc1ccc(N)cc1: 163.4
C#CC/N=C/CCc1ccccc1: 186.6
C#CC/C=N/CCc1ccccc1: 174.9
CC#C/C=C\Cc1ccc(N)cc1: 134.5
C#CC/C=N/Cc1ccc(C)cc1: 174.9
CC#C/C=N\Cc1ccc(C)cc1: 159.1

## C19H29NO (±1.3 kJ/mol)

CCO[C@@H]1CC[C@@H](N)[C@H]2C[C@@H](Cc3ccccc3)CC[C@H]21: 10.0
CCO[C@@H]1CC[C@@H](N)[C@H]2C[C@@H](Cc3ccccc3)CC[C@@H]21: 28.6
CCO[C@@H]1CC[C@@H](N)[C@@H]2C[C@H](Cc3ccccc3)CC[C@@H]21: 17.6
CCO[C@@H]1CC[C@@H](N)[C@@H]2C[C@H](Cc3ccccc3)CC[C@H]21: 0.0

## C10H9ClO2 (±1 kJ/mol)

O=C1O[C@@H](Cl)C[C@@H]1c1ccccc1: 0.0
O=C1O[C@@H](Cl)C[C@H]1c1ccccc1: 7.6